Isomers of C7H14OS (computed, gas phase, 298.15 K, machine-learned potential, ±0.4 kcal/mol)

isomer,relative enthalpy (kcal/mol)
CSCC[C@@H](C)C(C)=O,0.5
CS[C@@H](C)CCC(C)=O,0.0